## Bond strengths, calculated (gas phase, 298.15 K, ±2 kJ/mol)

### COc1cc(C#N)[nH]n1

bond	radicals formed	bond dissociation enthalpy (kJ/mol)
C-O	methyl radical, [CH3] + N#Cc1cc([O])n[nH]1	286
N-H	COC1=N[N]C(C#N)=C1 + hydrogen atom, [H]	409
C-H	[CH2]Oc1cc(C#N)[nH]n1 + hydrogen atom, [H]	415
C-O	methoxy radical, C[O] + N#Cc1c[c]n[nH]1	455
C-H	COc1[c]c(C#N)[nH]n1 + hydrogen atom, [H]	515
C-C	COc1c[c][nH]n1 + [C]#N	576

### COc1cc(C(C)C)[nH]n1

bond	radicals formed	bond dissociation enthalpy (kJ/mol)
C-O	methyl radical, [CH3] + CC(C)c1cc([O])n[nH]1	270
C-C	C[CH]c1cc(OC)n[nH]1 + methyl radical, [CH3]	322
C-H	COc1cc([C](C)C)[nH]n1 + hydrogen atom, [H]	359
N-H	COC1=N[N]C(C(C)C)=C1 + hydrogen atom, [H]	402
C-H	[CH2]Oc1cc(C(C)C)[nH]n1 + hydrogen atom, [H]	412
C-H	[CH2]C(C)c1cc(OC)n[nH]1 + hydrogen atom, [H]	425
C-O	methoxy radical, C[O] + CC(C)c1c[c]n[nH]1	450
C-C	COc1c[c][nH]n1 + isopropyl radical, C[CH]C	454
C-H	COc1[c]c(C(C)C)[nH]n1 + hydrogen atom, [H]	508

### COc1cc(C(C)C)n[nH]1

bond	radicals formed	bond dissociation enthalpy (kJ/mol)
C-O	methyl radical, [CH3] + CC(C)c1cc([O])[nH]n1	227
C-C	C[CH]c1cc(OC)[nH]n1 + methyl radical, [CH3]	327
C-H	COc1cc([C](C)C)n[nH]1 + hydrogen atom, [H]	364
N-H	COC1=CC(C(C)C)=N[N]1 + hydrogen atom, [H]	393
C-H	[CH2]Oc1cc(C(C)C)n[nH]1 + hydrogen atom, [H]	414
C-H	[CH2]C(C)c1cc(OC)[nH]n1 + hydrogen atom, [H]	426
C-C	COc1c[c]n[nH]1 + isopropyl radical, C[CH]C	445
C-O	methoxy radical, C[O] + CC(C)c1c[c][nH]n1	448
C-H	COc1[c]c(C(C)C)n[nH]1 + hydrogen atom, [H]	503

### COc1cc(C)[nH]n1

bond	radicals formed	bond dissociation enthalpy (kJ/mol)
C-O	methyl radical, [CH3] + Cc1cc([O])n[nH]1	270
C-H	[CH2]c1cc(OC)n[nH]1 + hydrogen atom, [H]	376
N-H	COC1=N[N]C(C)=C1 + hydrogen atom, [H]	403
C-H	[CH2]Oc1cc(C)[nH]n1 + hydrogen atom, [H]	412
C-O	methoxy radical, C[O] + Cc1c[c]n[nH]1	450
C-C	COc1c[c][nH]n1 + methyl radical, [CH3]	465
C-H	COc1[c]c(C)[nH]n1 + hydrogen atom, [H]	509

### COc1cc(C2CC2)n[nH]1

bond	radicals formed	bond dissociation enthalpy (kJ/mol)
C-O	methyl radical, [CH3] + [O]c1cc(C2CC2)n[nH]1	224
N-H	COC1=CC(C2CC2)=N[N]1 + hydrogen atom, [H]	394
C-H	[CH2]Oc1cc(C2CC2)n[nH]1 + hydrogen atom, [H]	414
C-H	COc1cc([C]2CC2)n[nH]1 + hydrogen atom, [H]	421
C-O	methoxy radical, C[O] + [c]1cc(C2CC2)n[nH]1	448
C-H	COc1cc(C2[CH]C2)n[nH]1 + hydrogen atom, [H]	454
C-C	COc1c[c]n[nH]1 + [CH]1CC1	493
C-H	COc1[c]c(C2CC2)n[nH]1 + hydrogen atom, [H]	504

### COc1cc(Cc2ccccc2)[nH]n1

bond	radicals formed	bond dissociation enthalpy (kJ/mol)
C-O	methyl radical, [CH3] + [O]c1cc(Cc2ccccc2)[nH]n1	270
C-H	COc1cc([CH]c2ccccc2)[nH]n1 + hydrogen atom, [H]	343
C-C	[CH2]c1cc(OC)n[nH]1 + phenyl radical, [c]1ccccc1	381
N-H	COC1=N[N]C(Cc2ccccc2)=C1 + hydrogen atom, [H]	404
C-H	[CH2]Oc1cc(Cc2ccccc2)[nH]n1 + hydrogen atom, [H]	412
C-C	COc1c[c][nH]n1 + benzyl radical, [CH2]c1ccccc1	413
C-O	methoxy radical, C[O] + [c]1cc(Cc2ccccc2)[nH]n1	450
C-H	COc1cc(Cc2c[c]ccc2)[nH]n1 + hydrogen atom, [H]	472
C-H	COc1cc(Cc2[c]cccc2)[nH]n1 + hydrogen atom, [H]	472
C-H	COc1cc(Cc2cc[c]cc2)[nH]n1 + hydrogen atom, [H]	473
C-H	COc1[c]c(Cc2ccccc2)[nH]n1 + hydrogen atom, [H]	509

### COc1cc(N(C)C)n[nH]1

bond	radicals formed	bond dissociation enthalpy (kJ/mol)
C-O	methyl radical, [CH3] + CN(C)c1cc([O])[nH]n1	216
C-N	C[N]c1cc(OC)[nH]n1 + methyl radical, [CH3]	295
N-H	COC1=CC(N(C)C)=N[N]1 + hydrogen atom, [H]	353
C-H	[CH2]N(C)c1cc(OC)[nH]n1 + hydrogen atom, [H]	381
C-H	[CH2]Oc1cc(N(C)C)n[nH]1 + hydrogen atom, [H]	413
C-N	COc1c[c]n[nH]1 + C[N]C	423
C-O	methoxy radical, C[O] + CN(C)c1c[c][nH]n1	448
C-H	COc1[c]c(N(C)C)n[nH]1 + hydrogen atom, [H]	503

### COc1cc(N)[nH]n1

bond	radicals formed	bond dissociation enthalpy (kJ/mol)
C-O	methyl radical, [CH3] + Nc1cc([O])n[nH]1	265
N-H	COc1cc([NH])[nH]n1 + hydrogen atom, [H]	353
N-H	COC1=N[N]C(N)=C1 + hydrogen atom, [H]	365
C-H	[CH2]Oc1cc(N)[nH]n1 + hydrogen atom, [H]	412
C-O	methoxy radical, C[O] + Nc1c[c]n[nH]1	450
C-N	COc1c[c][nH]n1 + amino radical, [NH2]	456
C-H	COc1[c]c(N)[nH]n1 + hydrogen atom, [H]	510